Tautomers, computed (gas phase, 298.15 K, ±2 kJ/mol):

tautomer A: tautomer B; ΔH (A to B) (kJ/mol); ΔG (A to B) (kJ/mol)
CC(=O)OC=C(O)OCN(C)C: CC(=O)OCC(=O)OCN(C)C; -114.3; -113.9
C=C(O)OC=C(O)OCN(C)C: CC(=O)OCC(=O)OCN(C)C; -229.8; -228.1
C=C(O)OCC(=O)OCN(C)C: CC(=O)OCC(=O)OCN(C)C; -114.2; -116.4
CC(=O)OC=C(O)OCO: CC(=O)OCC(=O)OCO; -109.5; -111.0
C=C(O)OC=C(O)OCO: CC(=O)OCC(=O)OCO; -229.6; -229.7
C=C(O)OCC(=O)OCO: CC(=O)OCC(=O)OCO; -114.7; -117.1
CC(=O)OC=C(O)OCS: CC(=O)OCC(=O)OCS; -113.3; -113.3
C=C(O)OC=C(O)OCS: CC(=O)OCC(=O)OCS; -237.2; -238.4
C=C(O)OCC(=O)OCS: CC(=O)OCC(=O)OCS; -115.6; -117.4
CC(=O)OC=C(O)OCc1ccccc1: CC(=O)OCC(=O)OCc1ccccc1; -113.7; -111.3
C=C(O)OCC(=O)OCc1ccccc1: CC(=O)OCC(=O)OCc1ccccc1; -111.5; -115.5
C=C(O)OC=C(O)OCc1ccccc1: CC(=O)OCC(=O)OCc1ccccc1; -218.9; -220.9
C=C(O)OCOC(O)=CC(C)(C)C: CC(=O)OCOC(=O)CC(C)(C)C; -226.0; -227.8
C=C(O)OCOC(=O)CC(C)(C)C: CC(=O)OCOC(=O)CC(C)(C)C; -107.1; -111.9
CC(=O)OCOC(O)=CC(C)(C)C: CC(=O)OCOC(=O)CC(C)(C)C; -110.4; -112.5
CC(=O)OCOC(O)=CC1CC1: CC(=O)OCOC(=O)CC1CC1; -95.7; -99.0
C=C(O)OCOC(O)=CC1CC1: CC(=O)OCOC(=O)CC1CC1; -210.0; -215.5
C=C(O)OCOC(=O)CC1CC1: CC(=O)OCOC(=O)CC1CC1; -103.4; -109.5